Conformers (calculated, isolated molecules, atoms numbered as in the SMILES, hydrogens last, from a machine-learned potential, ±0.1 kcal/mol)

CC(C)(CBr)c1ccc2ncc(F)nc2n1

conformer  shape                                ΔE (kcal/mol)
1          C1-C2-C4-Br5 63°; C1-C2-C6-C7 -1°    0.00
2          C1-C2-C4-Br5 61°; C1-C2-C6-C7 -60°   1.25
3          C1-C2-C4-Br5 -174°; C1-C2-C6-C7 71°  1.53

NS(=O)(=O)[C@@H]1C[C@@H]2CCCC[C@@H]2C[C@@H]1CCO

conformer  shape                                                                                                                                ΔE (kcal/mol)
1          H18-N1-S2-O3 0°; N1-S2-C5-C6 52°; C13-C14-C15-C16 56°; C14-C15-C16-O17 56°; C15-C16-O17-H40 58°                                      0.00
2          H18-N1-S2-O3 125°; N1-S2-C5-C6 72°; C13-C14-C15-C16 154°; C14-C15-C16-O17 52°; C15-C16-O17-H40 53°; hydrogen bond O17-H···O3 1.94 Å  0.94
3          H18-N1-S2-O3 132°; N1-S2-C5-C6 -67°; C13-C14-C15-C16 -70°; C14-C15-C16-O17 65°; C15-C16-O17-H40 174°                                 1.06
4          H18-N1-S2-O3 -125°; N1-S2-C5-C6 -67°; C13-C14-C15-C16 57°; C14-C15-C16-O17 56°; C15-C16-O17-H40 58°                                  1.17
5          H18-N1-S2-O3 2°; N1-S2-C5-C6 176°; C13-C14-C15-C16 59°; C14-C15-C16-O17 180°; C15-C16-O17-H40 -53°                                   1.29